**Bond strengths (computed, gas phase, 298.15 K, machine-learned potential, ±3 kJ/mol)**

**C[Si](C)(C)CC(=O)N=CO**

bond	radicals formed	bond dissociation enthalpy (kJ/mol)
C-O	[CH]=NC(=O)C[Si](C)(C)C + hydroxyl radical, [OH]	477.3
C-H	C[Si](C)(C)CC(=O)N=[C]O + hydrogen atom, [H]	443.1
O-H	C[Si](C)(C)CC(=O)N=C[O] + hydrogen atom, [H]	433.8
C-H	[CH2][Si](C)(C)CC(=O)N=CO + hydrogen atom, [H]	424.8
C-H	C[Si](C)(C)[CH]C(=O)N=CO + hydrogen atom, [H]	400.7
C-Si	methyl radical, [CH3] + C[Si](C)CC(=O)N=CO	387.9
C-C	[CH2][Si](C)(C)C + O=[C]N=CO	382.0
C-N	C[Si](C)(C)C[C]=O + [N]=CO	373.2
C-Si	C[Si](C)C + [CH2]C(=O)N=CO	372.6

**Cc1ccc(C=NC(=O)CS(C)(=O)=O)cc1**

bond	radicals formed	bond dissociation enthalpy (kJ/mol)
C-H	Cc1c[c]c(C=NC(=O)CS(C)(=O)=O)cc1 + hydrogen atom, [H]	474.7
C-H	Cc1[c]cc(C=NC(=O)CS(C)(=O)=O)cc1 + hydrogen atom, [H]	473.3
C-C	Cc1cc[c]cc1 + [CH]=NC(=O)CS(C)(=O)=O	467.1
C-H	[CH2]S(=O)(=O)CC(=O)N=Cc1ccc(C)cc1 + hydrogen atom, [H]	437.8
C-C	methyl radical, [CH3] + CS(=O)(=O)CC(=O)N=Cc1cc[c]cc1	435.0
C-H	Cc1ccc([C]=NC(=O)CS(C)(=O)=O)cc1 + hydrogen atom, [H]	423.9
C-H	Cc1ccc(C=NC(=O)[CH]S(C)(=O)=O)cc1 + hydrogen atom, [H]	414.7
C-H	[CH2]c1ccc(C=NC(=O)CS(C)(=O)=O)cc1 + hydrogen atom, [H]	370.3
C-N	Cc1ccc(C=[N])cc1 + CS(=O)(=O)C[C]=O	344.6
C-S	Cc1ccc(C=NC(=O)C[S](=O)=O)cc1 + methyl radical, [CH3]	309.1
C-C	Cc1ccc(C=N[C]=O)cc1 + [CH2]S(C)(=O)=O	287.1
C-S	[CH2]C(=O)N=Cc1ccc(C)cc1 + C[S](=O)=O	275.4

**Cc1ccc(CC(=O)N=CCC(=O)O)cc1**

bond	radicals formed	bond dissociation enthalpy (kJ/mol)
C-H	Cc1c[c]c(CC(=O)N=CCC(=O)O)cc1 + hydrogen atom, [H]	472.9
C-H	Cc1[c]cc(CC(=O)N=CCC(=O)O)cc1 + hydrogen atom, [H]	471.7
O-H	Cc1ccc(CC(=O)N=CCC([O])=O)cc1 + hydrogen atom, [H]	463.4
C-O	Cc1ccc(CC(=O)N=CC[C]=O)cc1 + hydroxyl radical, [OH]	460.7
C-C	methyl radical, [CH3] + O=C(O)CC=NC(=O)Cc1cc[c]cc1	433.5
C-H	Cc1ccc(CC(=O)N=[C]CC(=O)O)cc1 + hydrogen atom, [H]	418.9
C-C	Cc1cc[c]cc1 + [CH2]C(=O)N=CCC(=O)O	416.4
C-H	[CH2]c1ccc(CC(=O)N=CCC(=O)O)cc1 + hydrogen atom, [H]	375.4
C-C	[CH]=NC(=O)Cc1ccc(C)cc1 + [CH2]C(=O)O	369.5
C-H	Cc1ccc(CC(=O)N=C[CH]C(=O)O)cc1 + hydrogen atom, [H]	368.2
C-H	Cc1ccc([CH]C(=O)N=CCC(=O)O)cc1 + hydrogen atom, [H]	355.4
C-C	[CH2]C=NC(=O)Cc1ccc(C)cc1 + O=[C]O	344.6
C-N	Cc1ccc(C[C]=O)cc1 + [N]=CCC(=O)O	329.2
C-C	[CH2]c1ccc(C)cc1 + O=[C]N=CCC(=O)O	257.6